Enthalpies of homolysis (computed, gas phase, 298.15 K, from a machine-learned potential, ±2 kJ/mol):

**C#Cc1ccccc1C=C**

| bond | radicals formed | enthalpy of homolysis (kJ/mol) |
| --- | --- | --- |
| C-C | [C]#C + C=Cc1[c]cccc1 | 582.0 |
| C-H | [C]#Cc1ccccc1C=C + [H] | 543.9 |
| C-C | C#Cc1[c]cccc1 + [CH]=C | 489.5 |
| C-H | C#Cc1[c]cccc1C=C + [H] | 476.4 |
| C-H | C#Cc1c[c]ccc1C=C + [H] | 473.5 |
| C-H | C#Cc1cc[c]cc1C=C + [H] | 472.0 |
| C-H | C#Cc1ccc[c]c1C=C + [H] | 469.4 |
| C-H | [CH]=Cc1ccccc1C#C + [H] | 463.1 |
| C-H | C#Cc1ccccc1[C]=C + [H] | 428.8 |

**C#Cc1ccccc1CC**

| bond | radicals formed | enthalpy of homolysis (kJ/mol) |
| --- | --- | --- |
| C-C | [C]#C + CCc1[c]cccc1 | 587.3 |
| C-H | [C]#Cc1ccccc1CC + [H] | 543.3 |
| C-H | C#Cc1[c]cccc1CC + [H] | 475.6 |
| C-H | C#Cc1c[c]ccc1CC + [H] | 473.2 |
| C-H | C#Cc1cc[c]cc1CC + [H] | 471.5 |
| C-H | C#Cc1ccc[c]c1CC + [H] | 471.3 |
| C-C | C#Cc1[c]cccc1 + [CH2]C | 436.2 |
| C-H | C#Cc1ccccc1C[CH2] + [H] | 427.3 |
| C-H | C#Cc1ccccc1[CH]C + [H] | 365.1 |
| C-C | C#Cc1ccccc1[CH2] + [CH3] | 323.6 |

**C#Cc1ccccc1F**

| bond | radicals formed | enthalpy of homolysis (kJ/mol) |
| --- | --- | --- |
| C-C | [C]#C + Fc1[c]cccc1 | 588.9 |
| C-H | [C]#Cc1ccccc1F + [H] | 549.7 |
| C-F | C#Cc1[c]cccc1 + [F] | 529.1 |
| C-H | C#Cc1ccc[c]c1F + [H] | 482.9 |
| C-H | C#Cc1[c]cccc1F + [H] | 478.1 |
| C-H | C#Cc1c[c]ccc1F + [H] | 476.1 |
| C-H | C#Cc1cc[c]cc1F + [H] | 473.8 |

**C#Cc1ccccc1N**

| bond | radicals formed | enthalpy of homolysis (kJ/mol) |
| --- | --- | --- |
| C-C | [C]#C + Nc1[c]cccc1 | 595.8 |
| C-H | [C]#Cc1ccccc1N + [H] | 519.5 |
| C-H | C#Cc1c[c]ccc1N + [H] | 476.5 |
| C-H | C#Cc1[c]cccc1N + [H] | 475.5 |
| C-H | C#Cc1ccc[c]c1N + [H] | 474.5 |
| C-H | C#Cc1cc[c]cc1N + [H] | 471.0 |
| C-N | C#Cc1[c]cccc1 + [NH2] | 449.8 |
| N-H | C#Cc1ccccc1[NH] + [H] | 383.1 |

**C#Cc1ccccc1N(C)C**

| bond | radicals formed | enthalpy of homolysis (kJ/mol) |
| --- | --- | --- |
| C-C | [C]#C + CN(C)c1[c]cccc1 | 574.8 |
| C-H | [C]#Cc1ccccc1N(C)C + [H] | 520.8 |
| C-H | C#Cc1c[c]ccc1N(C)C + [H] | 475.2 |
| C-H | C#Cc1[c]cccc1N(C)C + [H] | 474.7 |
| C-H | C#Cc1cc[c]cc1N(C)C + [H] | 469.7 |
| C-H | C#Cc1ccc[c]c1N(C)C + [H] | 469.0 |
| C-N | C#Cc1[c]cccc1 + C[N]C | 396.3 |
| C-H | C#Cc1ccccc1N([CH2])C + [H] | 381.5 |
| C-N | C#Cc1ccccc1[N]C + [CH3] | 291.8 |

**C#Cc1ccccc1OC(C)=O**

| bond | radicals formed | enthalpy of homolysis (kJ/mol) |
| --- | --- | --- |
| C-C | [C]#C + CC(=O)Oc1[c]cccc1 | 589.3 |
| C-H | [C]#Cc1ccccc1OC(C)=O + [H] | 545.5 |
| C-H | C#Cc1ccc[c]c1OC(C)=O + [H] | 480.9 |
| C-H | C#Cc1[c]cccc1OC(C)=O + [H] | 477.7 |
| C-H | C#Cc1c[c]ccc1OC(C)=O + [H] | 475.0 |
| C-H | C#Cc1cc[c]cc1OC(C)=O + [H] | 473.6 |
| C-O | C#Cc1[c]cccc1 + CC([O])=O | 423.0 |
| C-H | C#Cc1ccccc1OC([CH2])=O + [H] | 413.4 |
| C-C | C#Cc1ccccc1O[C]=O + [CH3] | 393.4 |
| C-O | C#Cc1ccccc1[O] + C[C]=O | 318.0 |